**Isomers of C10H15F3O2S (computed, isolated molecules, 298.15 K, from a machine-learned potential, ±0.7 kcal/mol)**

| isomer | relative enthalpy (kcal/mol) |
| --- | --- |
| CCO[C@@H]1CC[C@]2(OC(F)(F)F)CC[C@@H]2S1 | 21.7 |
| FC(F)(F)O[C@@H]1CCSC[C@H]2CCOC[C@@H]21 | 8.7 |
| O[C@@H]1C[C@H]2CC[C@@H](OC(F)(F)F)[C@@H]2CCS1 | 0.0 |